## Computed dissociation curves of C#CC(=C)C and CO (methanol), C···H (isolated molecules, molecules kept rigid in the shapes that they have in contact, zero with the same shapes far apart, ±0.4 kJ/mol)

{"distance_angstrom": 2.01, "energy_kj_per_mol": -9}
{"distance_angstrom": 2.21, "energy_kj_per_mol": -17}
{"distance_angstrom": 2.41, "energy_kj_per_mol": -19}
{"distance_angstrom": 2.61, "energy_kj_per_mol": -18}
{"distance_angstrom": 2.81, "energy_kj_per_mol": -16}
{"distance_angstrom": 3.11, "energy_kj_per_mol": -12}
{"distance_angstrom": 3.41, "energy_kj_per_mol": -9}
{"distance_angstrom": 3.91, "energy_kj_per_mol": -5}
{"distance_angstrom": 4.41, "energy_kj_per_mol": -3}
{"distance_angstrom": 5.41, "energy_kj_per_mol": -1}
{"distance_angstrom": 6.41, "energy_kj_per_mol": -1}
{"distance_angstrom": 8.41, "energy_kj_per_mol": 0}